Deprotonation enthalpies (computed, gas phase, 298.15 K, from a machine-learned potential, ±0.5 kcal/mol):

NS(=O)(=O)c1ncc(C=O)cc1C(=O)O:

| ion formed | atom | deprotonation enthalpy (kcal/mol) |
| --- | --- | --- |
| NS(=O)(=O)c1ncc(C=O)cc1C(=O)[O-] | O | 315.1 |
| [NH-]S(=O)(=O)c1ncc(C=O)cc1C(=O)O | N | 321.8 |

N#CCCCC(Br)C#N:

| ion formed | atom | deprotonation enthalpy (kcal/mol) |
| --- | --- | --- |
| N#CCCC[C-](Br)C#N | C | 349.7 |
| N#C[CH-]CCC(Br)C#N | C | 358.9 |

CC(=O)NCOS(=O)(=O)O:

| ion formed | atom | deprotonation enthalpy (kcal/mol) |
| --- | --- | --- |
| CC(=O)NCOS(=O)(=O)[O-] | O | 311.0 |

CC(=O)Nc1cccc(NC(=O)CBr)c1:

| ion formed | atom | deprotonation enthalpy (kcal/mol) |
| --- | --- | --- |
| CC(=O)Nc1cccc([N-]C(=O)CBr)c1 | N | 338.1 |
| CC(=O)[N-]c1cccc(NC(=O)CBr)c1 | N | 343.3 |
| CC(=O)Nc1cccc(NC(=O)[CH-]Br)c1 | C | 354.2 |
| [CH2-]C(=O)Nc1cccc(NC(=O)CBr)c1 | C | 362.6 |

SC1CN(C2CC2)CCO1:

| ion formed | atom | deprotonation enthalpy (kcal/mol) |
| --- | --- | --- |
| [S-]C1CN(C2CC2)CCO1 | S | 348.5 |

C#CCC(=C=O)CC(C)=O:

| ion formed | atom | deprotonation enthalpy (kcal/mol) |
| --- | --- | --- |
| C#CCC(=C=O)[CH-]C(C)=O | C | 352.9 |
| C#CCC(=C=O)CC([CH2-])=O | C | 358.2 |
| [C-]#CCC(=C=O)CC(C)=O | C | 368.2 |

CS(=O)(=O)C1CC2NCCC2CN1:

| ion formed | atom | deprotonation enthalpy (kcal/mol) |
| --- | --- | --- |
| [CH2-]S(=O)(=O)C1CC2NCCC2CN1 | C | 360.8 |
| CS(=O)(=O)[C-]1CC2NCCC2CN1 | C | 369.7 |
| CS(=O)(=O)C1CC2[N-]CCC2CN1 | N | 378.9 |

CN(C)c1ccc2nc(CN)[nH]c2c1:

| ion formed | atom | deprotonation enthalpy (kcal/mol) |
| --- | --- | --- |
| CN(C)c1ccc2nc(CN)[n-]c2c1 | N | 341.1 |

O=Cc1cccc(C(=O)CC(F)(F)F)c1:

| ion formed | atom | deprotonation enthalpy (kcal/mol) |
| --- | --- | --- |
| O=Cc1cccc(C(=O)[CH-]C(F)(F)F)c1 | C | 338.0 |

C#CCC(=O)C1CC1:

| ion formed | atom | deprotonation enthalpy (kcal/mol) |
| --- | --- | --- |
| C#C[CH-]C(=O)C1CC1 | C | 348.4 |
| [C-]#CCC(=O)C1CC1 | C | 372.5 |
| C#CCC(=O)[C-]1CC1 | C | 375.6 |

C#Cc1cc(C(C)C)n[nH]1:

| ion formed | atom | deprotonation enthalpy (kcal/mol) |
| --- | --- | --- |
| C#Cc1cc(C(C)C)n[n-]1 | N | 346.2 |
| [C-]#Cc1cc(C(C)C)n[nH]1 | C | 364.7 |